**Heats of reaction (computed, isolated molecules, 298.15 K, from a machine-learned potential, ±3 kJ/mol)**

reaction: type; reaction enthalpy (kJ/mol); ΔG (kJ/mol)
C=CC(c1ccc(N)cc1)S(=O)C#N + water (O) ⇌ C=CC(SC#N)c1ccc(N)cc1 + hydrogen peroxide (OO): reverse of the oxidation of the sulfur atom with hydrogen peroxide; 175.0; 168.4
CS(=O)C1COC(C(=O)O)C1 + water (O) ⇌ CSC1COC(C(=O)O)C1 + hydrogen peroxide (OO): reverse of the oxidation of the sulfur atom with hydrogen peroxide; 216.3; 208.7
COC(=O)C(O)CC(C)(C)C + water (O) ⇌ CC(C)(C)CC(O)C(=O)O + methanol (CO): reverse of the esterification with methanol; 22.0; 16.8
N#Cc1nc(CCCl)co1 + hydrogen chloride (Cl) ⇌ CCc1coc(C#N)n1 + chlorine (ClCl): reverse of the chlorination of a saturated carbon; 118.3; 115.2
CC(Br)CCO[N+](=O)[O-] ⇌ C=CCCO[N+](=O)[O-] + hydrogen bromide (Br): reverse of the addition of hydrogen bromide to the C=C bond; 84.1; 36.9